**Conformers, calculated (isolated molecules, atoms numbered as in the SMILES, hydrogens last, machine-learned potential, ±0.004 eV)**

O=Cc1cc(Cl)n[nH]1:

| conformer | shape | energy above the lowest (eV) |
| --- | --- | --- |
| 1 | O1-C2-C3-C4 -180° | 0.000 |
| 2 | O1-C2-C3-C4 0° | 0.121 |

11
O=Cc1cc(Cl)n[nH]1 conformer 1, 0.000 eV
O -1.4256 2.3171 0.5520
C -1.5144 1.1735 0.1599
C -0.3535 0.2955 0.0461
C -0.2171 -1.0155 -0.3723
C 1.1581 -1.2610 -0.2444
Cl 1.9776 -2.7116 -0.6052
N 1.8270 -0.2068 0.2118
N 0.8842 0.7238 0.3793
H -2.4787 0.7343 -0.1331
H -0.9820 -1.6874 -0.7153
H 1.1244 1.6381 0.7212

11
O=Cc1cc(Cl)n[nH]1 conformer 2, 0.121 eV
O -1.3140 -1.7959 -1.6489
C -0.2281 -1.3683 -1.3357
C -0.0286 -0.3306 -0.3253
C -0.9211 0.3718 0.4618
C -0.1017 1.2175 1.2197
Cl -0.6020 2.3509 2.3906
N 1.1918 1.0700 0.9440
N 1.2081 0.1234 0.0018
H 0.6948 -1.7492 -1.8091
H -1.9907 0.2794 0.4768
H 2.0916 -0.1690 -0.3758

O=Cc1cc(F)n[nH]1:

| conformer | shape | energy above the lowest (eV) |
| --- | --- | --- |
| 1 | O1-C2-C3-C4 -180° | 0.000 |
| 2 | O1-C2-C3-C4 0° | 0.115 |

11
O=Cc1cc(F)n[nH]1 conformer 1, 0.000 eV
O 0.4309 1.0008 2.5122
C -0.3010 0.3082 1.8383
C -0.0614 0.0727 0.4172
C -0.7530 -0.6628 -0.5309
C 0.0064 -0.4669 -1.6891
F -0.2429 -0.9670 -2.8834
N 1.0634 0.3027 -1.5115
N 1.0000 0.6206 -0.2126
H -1.1884 -0.1827 2.2633
H -1.6516 -1.2375 -0.4069
H 1.6976 1.2119 0.2035

11
O=Cc1cc(F)n[nH]1 conformer 2, 0.115 eV
O -2.1425 0.0849 -1.7113
C -1.7472 0.3875 -0.6103
C -0.3996 0.0937 -0.1260
C 0.6726 -0.5456 -0.7218
C 1.6559 -0.4957 0.2686
F 2.8794 -0.9779 0.1838
N 1.2719 0.1050 1.3812
N 0.0078 0.4576 1.1159
H -2.4004 0.9154 0.1076
H 0.7200 -0.9680 -1.7072
H -0.5181 0.9431 1.8196

O=Cc1cc(O)[nH]n1:

| conformer | shape | energy above the lowest (eV) |
| --- | --- | --- |
| 1 | O1-C2-C3-C4 0°; C4-C5-O6-H11 0° | 0.000 |
| 2 | O1-C2-C3-C4 0°; C4-C5-O6-H11 176° | 0.143 |
| 3 | O1-C2-C3-C4 -179°; C4-C5-O6-H11 0° | 0.190 |
| 4 | O1-C2-C3-C4 -180°; C4-C5-O6-H11 -179° | 0.310 |

12
O=Cc1cc(O)[nH]n1 conformer 1, 0.000 eV
O 2.9646 0.6400 -0.4417
C 2.0571 1.0467 0.2492
C 0.7016 0.4924 0.2093
C 0.2044 -0.5648 -0.5875
C -1.1115 -0.6493 -0.2114
O -2.1461 -1.4312 -0.5706
N -1.3298 0.2956 0.7299
N -0.2279 1.0132 1.0070
H 2.1918 1.8729 0.9644
H 0.7389 -1.1526 -1.3104
H -1.8487 -2.0497 -1.2406
H -2.1943 0.4867 1.2025

12
O=Cc1cc(O)[nH]n1 conformer 2, 0.143 eV
O 2.7241 1.5742 -0.0429
C 1.7048 1.4834 -0.6890
C 0.5988 0.5879 -0.3350
C 0.4914 -0.2955 0.7617
C -0.7394 -0.8698 0.5903
O -1.3506 -1.7972 1.3507
N -1.2831 -0.3377 -0.5348
N -0.4751 0.5653 -1.1220
H 1.5368 2.0761 -1.6018
H 1.2022 -0.4735 1.5457
H -2.2381 -1.9702 1.0303
H -2.1719 -0.5430 -0.9533

12
O=Cc1cc(O)[nH]n1 conformer 3, 0.190 eV
O 0.2905 1.7017 2.7827
C 0.5379 1.5884 1.6070
C 0.0880 0.4812 0.7471
C 0.3843 0.3357 -0.6316
C -0.2472 -0.8346 -0.9731
O -0.3689 -1.5461 -2.1098
N -0.8500 -1.3015 0.1389
N -0.6618 -0.5140 1.2118
H 1.1469 2.3440 1.0787
H 0.9648 0.9851 -1.2619
H 0.1127 -1.1005 -2.8090
H -1.3972 -2.1394 0.2192

12
O=Cc1cc(O)[nH]n1 conformer 4, 0.310 eV
O -0.7839 -1.8071 2.6243
C -1.1664 -1.2912 1.6026
C -0.3253 -0.5018 0.6861
C -0.7608 0.1127 -0.5123
C 0.3704 0.7128 -1.0005
O 0.5227 1.4401 -2.1237
N 1.3694 0.4463 -0.1252
N 0.9683 -0.3001 0.9218
H -2.2173 -1.3846 1.2761
H -1.7416 0.1182 -0.9505
H 1.4342 1.7216 -2.2251
H 2.3304 0.7330 -0.1737

O=Cc1cc(OC(F)(F)F)n[nH]1:

| conformer | shape | energy above the lowest (eV) |
| --- | --- | --- |
| 1 | O1-C2-C3-C4 180°; C4-C5-O6-C7 -1°; C5-O6-C7-F8 61° | 0.000 |
| 2 | O1-C2-C3-C4 -180°; C4-C5-O6-C7 180°; C5-O6-C7-F8 62° | 0.008 |
| 3 | O1-C2-C3-C4 0°; C4-C5-O6-C7 0°; C5-O6-C7-F8 -180° | 0.117 |
| 4 | O1-C2-C3-C4 0°; C4-C5-O6-C7 -180°; C5-O6-C7-F8 -180° | 0.124 |

15
O=Cc1cc(OC(F)(F)F)n[nH]1 conformer 1, 0.000 eV
O 3.0502 -0.3094 -2.2519
C 2.3028 -0.8146 -1.4429
C 1.1730 -0.0904 -0.8661
C 0.2079 -0.4673 0.0525
C -0.5804 0.6862 0.1730
O -1.6898 0.9371 0.9343
C -2.1644 -0.0678 1.6991
F -1.2728 -0.4838 2.5985
F -2.5179 -1.1305 0.9767
F -3.2239 0.3845 2.3323
N -0.1620 1.6868 -0.5847
N 0.9086 1.1866 -1.2084
H 2.4341 -1.8503 -1.0982
H 0.1045 -1.4167 0.5429
H 1.4302 1.7496 -1.8571

15
O=Cc1cc(OC(F)(F)F)n[nH]1 conformer 2, 0.008 eV
O -1.3234 1.9832 3.0229
C -1.2170 2.1280 1.8244
C -0.6351 1.0994 0.9649
C -0.4124 1.0471 -0.3993
C 0.1759 -0.2113 -0.5763
O 0.5669 -0.6812 -1.7964
C 1.1335 -1.9150 -1.8788
F 0.3125 -2.8742 -1.4781
F 2.2537 -2.0037 -1.1775
F 1.4184 -2.1097 -3.1534
N 0.3139 -0.8900 0.5502
N -0.1896 -0.0668 1.4778
H -1.5533 3.0441 1.3183
H -0.6358 1.7890 -1.1432
H -0.2080 -0.3388 2.4447

15
O=Cc1cc(OC(F)(F)F)n[nH]1 conformer 3, 0.117 eV
O -1.2490 -1.4105 -2.8638
C -0.5254 -1.9069 -2.0335
C -0.0568 -1.1944 -0.8455
C -0.2955 0.0943 -0.4030
C 0.4389 0.1640 0.7870
O 0.6000 1.1858 1.6818
C -0.0411 2.3481 1.4289
F 0.2557 3.1795 2.4038
F -1.3631 2.1956 1.3829
F 0.3352 2.8913 0.2728
N 1.0799 -0.9587 1.0778
N 0.7615 -1.7720 0.0662
H -0.1715 -2.9487 -2.1309
H -0.9030 0.8367 -0.8841
H 1.1342 -2.7040 0.0596

15
O=Cc1cc(OC(F)(F)F)n[nH]1 conformer 4, 0.124 eV
O 2.3505 3.0414 0.0789
C 1.1690 2.8251 -0.0479
C 0.5864 1.4835 -0.0292
C 1.1586 0.2355 0.1231
C 0.0628 -0.6300 0.0510
O 0.1789 -1.9844 0.1581
C -0.9393 -2.7535 0.0698
F -0.5430 -4.0051 0.2053
F -1.8155 -2.4822 1.0259
F -1.5468 -2.6272 -1.1010
N -1.0929 -0.0089 -0.1288
N -0.7467 1.2833 -0.1750
H 0.4471 3.6494 -0.1876
H 2.1967 0.0014 0.2628
H -1.4655 1.9717 -0.3053

O=[N+]([O-])c1cc(CCO)n[nH]1:

| conformer | shape | energy above the lowest (eV) |
| --- | --- | --- |
| 1 | O1-N2-C4-C5 0°; C5-C6-C7-C8 163°; C6-C7-C8-O9 67°; C7-C8-O9-H17 -65°; hydrogen bond O9-H···N10 2.14 Å | 0.000 |
| 2 | O1-N2-C4-C5 0°; C5-C6-C7-C8 64°; C6-C7-C8-O9 -66°; C7-C8-O9-H17 178° | 0.047 |
| 3 | O1-N2-C4-C5 0°; C5-C6-C7-C8 85°; C6-C7-C8-O9 -62°; C7-C8-O9-H17 70° | 0.056 |
| 4 | O1-N2-C4-C5 179°; C5-C6-C7-C8 -111°; C6-C7-C8-O9 179°; C7-C8-O9-H17 176° | 0.090 |

18
O=[N+]([O-])c1cc(CCO)n[nH]1 conformer 1, 0.000 eV
O -2.9712 2.2298 -1.7118
N -1.7693 2.1858 -1.9108
O -1.1512 2.8391 -2.7458
C -0.9992 1.2918 -1.1004
C -1.3720 0.4295 -0.1010
C -0.1563 -0.1696 0.2884
C 0.0678 -1.1998 1.3502
C 1.4083 -1.9090 1.2229
O 2.5028 -1.0518 1.4729
N 0.8654 0.3083 -0.4318
N 0.3301 1.1982 -1.2732
H -2.3644 0.2605 0.2730
H -0.7375 -1.9351 1.2998
H 0.0115 -0.7259 2.3320
H 1.4654 -2.7026 1.9649
H 1.4889 -2.3668 0.2325
H 2.4933 -0.3894 0.7749
H 0.8876 1.7070 -1.9365

18
O=[N+]([O-])c1cc(CCO)n[nH]1 conformer 2, 0.047 eV
O 1.8132 -2.1267 2.5146
N 2.2663 -1.8823 1.4092
O 3.3907 -2.1765 1.0121
C 1.4211 -1.1929 0.4842
C 0.1325 -0.7372 0.6014
C -0.1201 -0.1520 -0.6568
C -1.3581 0.5282 -1.1366
C -1.6796 1.7903 -0.3601
O -1.9993 1.4064 0.9709
N 0.9428 -0.2509 -1.4635
N 1.8724 -0.8896 -0.7468
H -0.5152 -0.8014 1.4542
H -1.2213 0.7761 -2.1883
H -2.2105 -0.1477 -1.0569
H -2.5269 2.2972 -0.8279
H -0.8194 2.4648 -0.3729
H -2.1681 2.1963 1.4859
H 2.7793 -1.1021 -1.1227

18
O=[N+]([O-])c1cc(CCO)n[nH]1 conformer 3, 0.056 eV
O -2.6014 0.0818 2.7396
N -2.8326 -0.0133 1.5463
O -3.9253 -0.2498 1.0396
C -1.7349 0.1639 0.6457
C -0.4093 0.4411 0.8752
C 0.1424 0.4995 -0.4216
C 1.5659 0.7120 -0.8107
C 2.3509 -0.5966 -0.8186
O 2.4111 -1.1978 0.4628
N -0.7890 0.2695 -1.3558
N -1.9243 0.0684 -0.6814
H 0.0718 0.5877 1.8244
H 2.0384 1.4027 -0.1130
H 1.5968 1.1530 -1.8069
H 3.3819 -0.4026 -1.1054
H 1.9157 -1.2805 -1.5515
H 1.5364 -1.5259 0.6819
H -2.7945 -0.1132 -1.1507

18
O=[N+]([O-])c1cc(CCO)n[nH]1 conformer 4, 0.090 eV
O -2.7338 -2.2330 2.3867
N -1.8449 -2.4873 1.5788
O -1.3972 -3.5946 1.3326
C -1.2896 -1.3775 0.8685
C -0.2910 -1.3095 -0.0718
C -0.2221 0.0634 -0.3788
C 0.7026 0.7581 -1.3215
C 1.6885 1.6416 -0.5798
O 2.5351 2.2309 -1.5535
N -1.1153 0.7650 0.3310
N -1.7530 -0.1343 1.0839
H 0.2855 -2.1248 -0.4670
H 1.2531 0.0219 -1.9056
H 0.1339 1.3748 -2.0165
H 2.2655 1.0388 0.1280
H 1.1413 2.4008 -0.0169
H 3.1315 2.8369 -1.1124
H -2.4900 0.1289 1.7144

OB(O)c1cc(-c2ccncc2)n[nH]1:

| conformer | shape | energy above the lowest (eV) |
| --- | --- | --- |
| 1 | H15-O1-B2-O3 0°; O1-B2-O3-H16 -180°; O1-B2-C4-C5 -179°; C5-C6-C7-C8 174° | 0.000 |
| 2 | H15-O1-B2-O3 0°; O1-B2-O3-H16 0°; O1-B2-C4-C5 -179°; C5-C6-C7-C8 176° | 0.107 |
| 3 | H15-O1-B2-O3 -177°; O1-B2-O3-H16 1°; O1-B2-C4-C5 -175°; C5-C6-C7-C8 173° | 0.144 |